Calculated positions (Å), relaxed positions (Å), forces (eV/Å, ±0.009) and work on the way back, half of force times distance (eV), a distorted molecule. Atoms in the order of the SMILES, hydrogens last

OC/C=N\CBr

atom x y z x0 y0 z0 Fx Fy Fz work
O1 1.08 0.72 1.04 1.09 0.73 1.03 1.33 -1.92 -0.05 0.00
C2 0.43 -0.53 1.22 0.48 -0.53 1.19 2.03 -1.05 -1.45 0.07
C3 -0.03 -1.26 -0.05 -0.01 -1.20 -0.07 -0.25 5.17 -1.33 0.17
N4 -0.40 -0.73 -1.18 -0.40 -0.74 -1.18 0.33 -1.42 1.17 0.01
C5 -0.45 0.67 -1.44 -0.42 0.67 -1.46 0.35 -0.45 -0.28 0.01
Br6 -1.68 1.66 -0.32 -1.68 1.66 -0.30 -0.36 0.30 0.49 0.00
H7 0.42 1.36 1.03 0.40 1.40 1.02 -1.66 1.83 -0.05 0.05
H8 -0.38 -0.48 1.86 -0.36 -0.49 1.90 -1.36 0.17 1.39 0.01
H9 1.21 -1.20 1.63 1.22 -1.19 1.64 -0.43 0.31 0.18 0.00
H10 -0.01 -2.27 0.01 -0.03 -2.29 0.01 -0.05 -3.10 0.03 0.03
H11 -0.85 0.82 -2.42 -0.83 0.84 -2.45 -0.04 0.03 -0.19 0.00
H12 0.52 1.14 -1.35 0.54 1.15 -1.33 0.13 0.13 0.09 0.00

Sum of the work: 0.36 eV. Energy above the relaxed shape: 0.32 eV